**Conformers of C=C[C@H]1CCC=C[C@H]1CCl (calculated, gas phase, atoms numbered as in the SMILES, hydrogens last, ±0.4 kJ/mol)**

| conformer | shape | energy above the lowest (kJ/mol) |
| --- | --- | --- |
| 1 | C1-C2-C3-C4 118°; C7-C8-C9-Cl10 -173° | 0.0 |
| 2 | C1-C2-C3-C4 -3°; C7-C8-C9-Cl10 -62° | 4.5 |
| 3 | C1-C2-C3-C4 126°; C7-C8-C9-Cl10 65° | 6.9 |
| 4 | C1-C2-C3-C4 -10°; C7-C8-C9-Cl10 61° | 9.4 |
| 5 | C1-C2-C3-C4 120°; C7-C8-C9-Cl10 -153° | 9.8 |